# Tautomers, computed (isolated molecules, 298.15 K, ±0.5 kcal/mol)

tautomer A: tautomer B | ΔH (A to B) (kcal/mol) | ΔG (A to B) (kcal/mol)
N#Cc1coc(O)n1: N#Cc1coc(=O)[nH]1 | -8.0 | -8.3
N#Cc1nc(O)co1: N#CC1=NC(=O)CO1 | -1.6 | -1.7
NC(=O)c1coc(-c2ccccc2)n1: N=C(O)c1coc(-c2ccccc2)n1 | 12.3 | 12.8
NC(=O)c1coc(C(N)=O)n1: N=C(O)c1coc(C(N)=O)n1 | 12.0 | 12.6
NC(=O)c1coc(C(N)=O)n1: N=C(O)c1nc(C(N)=O)co1 | 12.4 | 13.0
NC(=O)c1coc(C(N)=O)n1: N=C(O)c1coc(C(=N)O)n1 | 24.7 | 25.8